## Electron affinities of radicals (computed, isolated molecules, 298.15 K, ±0.02 eV)

radical,anion,electron affinity (eV)
[NH]c1cnccc1N,[NH-]c1cnccc1N,1.674
[NH]c1ccncc1N,[NH-]c1ccncc1N,1.987
[NH]c1cnccc1F,[NH-]c1cnccc1F,2.049
[NH]c1ccncc1F,[NH-]c1ccncc1F,2.440
[NH]c1ccncc1CN,[NH-]c1ccncc1CN,2.473
[NH]c1ccncc1C=O,[NH-]c1ccncc1C=O,2.809
NCc1cnccc1[O],NCc1cnccc1[O-],3.126